## Bonds broken and formed, calculated (gas phase, 298.15 K, bond dissociation enthalpies in kcal/mol, ±0.5 kcal/mol)

CSCC(C)COC(C)=O + O → CSCC(C)O + COC(C)=O: ΔH 10.0 kcal/mol
  broken: C-C in CSCC(C)COC(C)=O 87.0, O-H in O 118.6
  formed: C-O in CSCC(C)O 96.2, C-H in COC(C)=O 99.4